**Geometry and vibrations of CN[C@@]12CC[C@@](OC)([N+](=O)[O-])[C@@H]1C[C@H](/C=N\c1ccccn1)CS2, C16H22N4O3S, calculated (gas phase, Å, at the energy minimum)**

Harmonic vibrations (cm^-1): 23, 28, 43, 60, 78, 92, 102, 117, 145, 157, 164, 180, 199, 206, 212, 225, 246, 272, 283, 299, 324, 341, 362, 375, 391, 397, 416, 418, 451, 467, 488, 497, 527, 580, 595, 609, 635, 672, 698, 717, 755, 762, 769, 790, 806, 811, 831, 850, 870, 879, 898, 917, 943, 950, 984, 999, 1002, 1008, 1010, 1017, 1048, 1064, 1069, 1089, 1096, 1117, 1122, 1137, 1149, 1153, 1161, 1162, 1172, 1190, 1211, 1222, 1245, 1248, 1253, 1262, 1265, 1274, 1278, 1301, 1312, 1318, 1323, 1353, 1358, 1377, 1385, 1398, 1427, 1465, 1466, 1469, 1480, 1483, 1490, 1493, 1502, 1504, 1506, 1514, 1519, 1532, 1604, 1612, 1639, 1706, 3027, 3031, 3032, 3039, 3072, 3073, 3084, 3092, 3095, 3108, 3112, 3116, 3118, 3125, 3143, 3155, 3163, 3176, 3193, 3212, 3218, 3532
Zero-point energy: 237.8 kcal/mol
Entropy at 298.15 K (vibrations below 60 cm^-1 counted as 60): 646.0 J/(mol K)
Rotational constants (GHz): 0.403, 0.133, 0.125

46
C16H22N4O3S
H -4.06 -2.80 -1.60
H -0.43 -2.28 -2.04
C 3.05 1.77 -0.58
C 1.65 1.80 2.86
N 0.53 2.54 -1.90
H -0.95 3.97 -2.12
H -1.55 2.32 -2.38
H 0.93 -0.43 1.56
C 2.40 1.06 -1.78
H -0.17 1.39 0.36
H -5.67 -2.92 0.29
H -1.18 2.90 -0.75
C -2.75 -3.49 1.90
O 2.34 4.26 0.43
C 0.79 1.03 -0.00
H 1.28 -1.87 -1.86
H 0.64 1.42 2.69
H 3.86 1.19 -0.14
H 1.35 -3.03 0.63
H 2.68 1.50 -2.73
O 0.36 3.59 0.98
C -4.61 -3.05 0.46
C -0.87 2.94 -1.79
C 1.02 -0.40 0.48
H 2.04 -0.72 0.26
H 2.12 1.25 3.67
S -0.11 -0.00 -2.49
O 2.49 1.59 1.73
C 0.26 -1.55 -1.64
C -1.93 -3.38 0.78
H 2.69 0.01 -1.81
C 0.90 1.19 -1.53
H 0.87 2.73 -2.84
N 1.50 3.39 0.60
H -2.31 -3.72 2.86
C -3.71 -2.99 -0.59
H 3.44 2.75 -0.83
H -4.78 -3.38 2.59
N -0.55 -3.61 0.94
C 0.30 -2.76 0.51
C 0.05 -1.42 -0.13
C 1.96 1.91 0.48
C -4.11 -3.31 1.74
H 1.60 2.85 3.12
N -2.39 -3.13 -0.45
H -0.98 -1.11 0.05